Conformers, calculated (gas phase, atoms numbered as in the SMILES, hydrogens last, from a machine-learned potential, ±0.4 kJ/mol):

COCCCCCNC(C)=O:

{"conformer": "1", "shape": "C1-O2-C3-C4 -180°; O2-C3-C4-C5 66°; C3-C4-C5-C6 -133°; C4-C5-C6-C7 62°; C5-C6-C7-N8 50°; hydrogen bond N8-H···O2 2.10 Å", "relative_energy_kj_per_mol": 0.00}
{"conformer": "2", "shape": "C1-O2-C3-C4 176°; O2-C3-C4-C5 -55°; C3-C4-C5-C6 -49°; C4-C5-C6-C7 -60°; C5-C6-C7-N8 175°", "relative_energy_kj_per_mol": 2.38}
{"conformer": "3", "shape": "C1-O2-C3-C4 179°; O2-C3-C4-C5 -180°; C3-C4-C5-C6 178°; C4-C5-C6-C7 180°; C5-C6-C7-N8 -65°", "relative_energy_kj_per_mol": 5.39}
{"conformer": "4", "shape": "C1-O2-C3-C4 177°; O2-C3-C4-C5 -59°; C3-C4-C5-C6 -64°; C4-C5-C6-C7 -179°; C5-C6-C7-N8 -180°", "relative_energy_kj_per_mol": 6.03}
{"conformer": "5", "shape": "C1-O2-C3-C4 179°; O2-C3-C4-C5 -63°; C3-C4-C5-C6 -175°; C4-C5-C6-C7 -63°; C5-C6-C7-N8 -177°", "relative_energy_kj_per_mol": 6.52}

OCc1ccc(-c2ccccc2)cn1:

{"conformer": "1", "shape": "H15-O1-C2-C3 2°; O1-C2-C3-C4 179°; C5-C6-C7-C8 -142°; hydrogen bond O1-H···N14 1.98 Å", "relative_energy_kj_per_mol": 0.00}
{"conformer": "2", "shape": "H15-O1-C2-C3 -179°; O1-C2-C3-C4 1°; C5-C6-C7-C8 142°", "relative_energy_kj_per_mol": 8.68}

N#CC/C(O)=C/Cc1ccccc1:

{"conformer": "1", "shape": "C2-C3-C4-O5 179°; C3-C4-O5-H16 171°; C4-C6-C7-C8 41°; C6-C7-C8-C9 58°", "relative_energy_kj_per_mol": 0.00}
{"conformer": "2", "shape": "C2-C3-C4-O5 -68°; C3-C4-O5-H16 166°; C4-C6-C7-C8 44°; C6-C7-C8-C9 -130°", "relative_energy_kj_per_mol": 4.01}
{"conformer": "3", "shape": "C2-C3-C4-O5 179°; C3-C4-O5-H16 -179°; C4-C6-C7-C8 -106°; C6-C7-C8-C9 -137°", "relative_energy_kj_per_mol": 5.77}
{"conformer": "4", "shape": "C2-C3-C4-O5 178°; C3-C4-O5-H16 177°; C4-C6-C7-C8 98°; C6-C7-C8-C9 149°", "relative_energy_kj_per_mol": 5.80}

COC(=O)COC(=O)OCC(=O)O:

{"conformer": "1", "shape": "C1-O2-C3-O4 0°; O2-C3-C5-O6 176°; C3-C5-O6-C7 -72°; C5-O6-C7-O8 -4°; O6-C7-O9-C10 176°", "relative_energy_kj_per_mol": 0.00}
{"conformer": "2", "shape": "C1-O2-C3-O4 0°; O2-C3-C5-O6 -179°; C3-C5-O6-C7 73°; C5-O6-C7-O8 5°; O6-C7-O9-C10 172°; hydrogen bond O13-H···O8 1.80 Å", "relative_energy_kj_per_mol": 10.49}
{"conformer": "3", "shape": "C1-O2-C3-O4 -1°; O2-C3-C5-O6 -179°; C3-C5-O6-C7 72°; C5-O6-C7-O8 7°; O6-C7-O9-C10 179°", "relative_energy_kj_per_mol": 11.16}
{"conformer": "4", "shape": "C1-O2-C3-O4 1°; O2-C3-C5-O6 21°; C3-C5-O6-C7 -166°; C5-O6-C7-O8 2°; O6-C7-O9-C10 175°", "relative_energy_kj_per_mol": 11.45}
{"conformer": "5", "shape": "C1-O2-C3-O4 3°; O2-C3-C5-O6 12°; C3-C5-O6-C7 70°; C5-O6-C7-O8 2°; O6-C7-O9-C10 180°", "relative_energy_kj_per_mol": 12.31}